Bond dissociation enthalpies, calculated (gas phase, 298.15 K, machine-learned potential, ±2 kJ/mol)

FCCN=CCCl

bond: radicals formed, bond dissociation enthalpy (kJ/mol)
C-F: [F] + [CH2]CN=CCCl, 475.1
C-C: [CH2]F + [CH2]N=CCCl, 335.9
C-N: [CH2]CF + [N]=CCCl, 325.5
C-C: [CH]=NCCF + [CH2]Cl, 369.8
C-Cl: [CH2]C=NCCF + [Cl], 302.5
C-H: F[CH]CN=CCCl + [H], 421.1
C-H: FC[CH]N=CCCl + [H], 368.2
C-H: FCCN=[C]CCl + [H], 417.7
C-H: FCCN=C[CH]Cl + [H], 365.1

C(=CC1CCc2nccnc21)c1ccccc1

C-C: [CH]=Cc1ccccc1 + [CH]1CCc2nccnc21, 367.6
C-C: [CH]=CC1CCc2nccnc21 + [c]1ccccc1, 487.7
C-H: [C](=CC1CCc2nccnc21)c1ccccc1 + [H], 431.9
C-H: [C](=Cc1ccccc1)C1CCc2nccnc21 + [H], 452.1
C-H: C(=Cc1ccccc1)[C]1CCc2nccnc21 + [H], 297.2
C-H: [CH]1Cc2nccnc2C1C=Cc1ccccc1 + [H], 409.2
C-H: [CH]1CC(C=Cc2ccccc2)c2nccnc21 + [H], 366.3
C-H: [c]1cnc2c(n1)CCC2C=Cc1ccccc1 + [H], 451.8
C-H: [c]1cnc2c(n1)C(C=Cc1ccccc1)CC2 + [H], 452.1
C-H: [c]1ccccc1C=CC1CCc2nccnc21 + [H], 468.8
C-H: [c]1cccc(C=CC2CCc3nccnc32)c1 + [H], 470.7
C-H: [c]1ccc(C=CC2CCc3nccnc32)cc1 + [H], 472.7

CC(=O)CC(=O)OCCl

C-C: [CH3] + O=[C]CC(=O)OCCl, 359.3
C-C: C[C]=O + [CH2]C(=O)OCCl, 326.0
C-C: [CH2]C(C)=O + O=[C]OCCl, 364.0
C-O: CC(=O)C[C]=O + [O]CCl, 402.9
C-O: CC(=O)CC([O])=O + [CH2]Cl, 364.8
C-Cl: [CH2]OC(=O)CC(C)=O + [Cl], 346.6
C-H: [CH2]C(=O)CC(=O)OCCl + [H], 403.5
C-H: CC(=O)[CH]C(=O)OCCl + [H], 387.6
C-H: CC(=O)CC(=O)O[CH]Cl + [H], 414.9

O=C(O)CC(O)CCl

C-O: O=[C]CC(O)CCl + [OH], 459.5
C-C: O=[C]O + [CH2]C(O)CCl, 391.1
C-C: [CH2]C(=O)O + O[CH]CCl, 344.3
C-O: O=C(O)C[CH]CCl + [OH], 400.2
C-C: O=C(O)C[CH]O + [CH2]Cl, 353.7
C-Cl: [CH2]C(O)CC(=O)O + [Cl], 353.7
O-H: [O]C(=O)CC(O)CCl + [H], 463.4
C-H: O=C(O)[CH]C(O)CCl + [H], 400.3
C-H: O=C(O)C[C](O)CCl + [H], 379.1
O-H: [O]C(CCl)CC(=O)O + [H], 458.3
C-H: O=C(O)CC(O)[CH]Cl + [H], 410.4